**Calculated electron affinities of radicals (gas phase, 298.15 K, ±0.02 eV)**

| radical | anion | electron affinity (eV) |
| --- | --- | --- |
| N#Cc1ccc([CH]C=O)cc1 | N#Cc1ccc([CH-]C=O)cc1 | 2.765 |